**Dumbbell cut from zinc oxide, Zn12O12, heated, 1.5 ps at each temperature, calculated**

| temperature (K) | bonds left from before heating | pieces | outcome |
| --- | --- | --- | --- |
| 300 | 97% | 1 | bends but holds |
| 700 | 88% | 1 | bends but holds |
| 1100 | 88% | 1 | bends but holds |
| 1600 | 74% | 1 | rearranges |
| 2200 | 71% | 1 | rearranges |

---

**Pretzel cut from silver chloride, Ag27Cl27**

Root-mean-square spreads of the atoms along three axes (Å): as cut 9.8 × 5.6 × 0.0, relaxed 4.2 × 2.6 × 2.3

Energy released: 27.6 eV, ±2%

As cut (Å):
Ag -8.10 -2.70 0.02
Cl -8.10 0.02 -0.02
Ag -8.13 2.70 -0.01
Ag -5.43 -5.41 0.00
Cl -5.39 -2.69 0.00
Ag -5.39 -0.00 0.01
Cl -5.43 2.69 0.01
Ag -5.36 5.39 -0.01
Cl -5.40 8.09 0.04
Ag -2.71 -8.11 -0.00
Cl -2.69 -5.41 -0.00
Cl -2.69 5.40 0.01
Ag -2.68 8.12 -0.03
Cl 0.01 -8.07 0.02
Ag -0.01 -5.41 -0.01
Cl 0.01 8.11 -0.05
Ag 2.70 -8.10 0.04
Cl 2.73 -5.41 0.01
Cl 2.70 5.40 -0.01
Ag 2.67 8.04 -0.04
Ag 5.42 -5.41 -0.03
Cl 5.43 -2.70 -0.01
Ag 5.43 -0.02 -0.01
Cl 5.41 2.73 -0.00
Ag 5.40 5.37 0.00
Cl 5.40 8.10 0.03
Cl 8.12 -5.40 -0.02
Ag 8.07 -2.70 0.02
Cl 8.10 0.05 0.02
Ag 8.11 2.67 0.02
Cl 8.06 5.42 -0.01
Cl 10.79 -8.12 0.01
Ag 10.80 -5.39 0.04
Ag 10.78 5.41 -0.02
Cl 10.82 8.15 0.00
Ag 13.48 -8.07 0.03
Cl 13.49 -5.43 -0.00
Cl 13.53 5.43 0.00
Ag 13.50 8.13 -0.00
Cl 16.22 -8.10 -0.01
Ag 16.20 -5.39 0.05
Cl 16.18 8.09 -0.02
Ag 18.92 -8.09 0.00
Cl 18.88 -5.44 0.01
Cl 18.91 5.41 0.04
Ag 18.92 8.10 -0.01
Ag 21.56 -5.40 0.02
Cl 21.63 -2.68 0.02
Ag 21.58 -0.01 0.01
Cl 21.62 2.73 -0.01
Ag 21.59 5.39 -0.04
Ag 24.28 -2.73 0.02
Cl 24.30 -0.02 0.02
Ag 24.31 2.69 -0.03

Relaxed (Å):
Ag (2.14, -3.74, 2.65); Cl (1.72, -2.39, 4.57); Ag (1.25, -0.93, 2.64); Ag (3.82, -1.77, -1.91); Cl (2.11, -4.73, 0.45); Ag (1.51, -2.33, -0.17); Cl (0.16, -0.32, 0.55); Ag (1.65, 0.16, -1.82); Cl (2.81, 2.14, -0.93); Ag (4.20, -3.10, 0.55); Cl (6.10, 1.24, 0.45); Cl (1.40, -2.03, -2.85); Ag (4.39, 3.96, -0.61); Cl (5.22, -3.62, 2.83); Ag (3.48, -0.21, 0.48); Cl (5.52, 5.99, -0.12); Ag (4.33, -1.43, 3.05); Cl (3.40, 0.76, 2.85); Cl (6.21, 3.11, -3.01); Ag (7.36, 5.42, -1.51); Ag (6.09, -1.19, -0.15); Cl (4.91, -0.71, -3.99); Ag (5.07, 0.93, -2.03); Cl (8.24, 0.39, -2.43); Ag (8.57, 2.70, -3.10); Cl (9.15, 5.04, -3.13); Cl (6.06, -3.42, -1.43); Ag (7.06, -1.82, -3.75); Cl (9.39, -2.64, -3.78); Ag (10.80, -0.41, -2.85); Cl (10.89, 2.13, -3.54); Cl (10.14, -5.08, -0.62); Ag (8.66, -2.80, -1.36); Ag (11.02, 3.54, -1.35); Cl (13.39, 4.24, -0.59); Ag (11.49, -3.55, -1.88); Cl (8.59, -1.67, 0.93); Cl (8.98, 3.71, 0.21); Ag (12.36, 4.18, 1.55); Cl (12.96, -1.82, -2.62); Ag (10.86, -3.42, 0.98); Cl (11.30, 4.15, 3.64); Ag (12.87, -1.50, -0.14); Cl (12.30, -2.00, 2.30); Cl (9.35, 0.97, 4.17); Ag (9.38, 2.76, 2.44); Ag (8.65, 1.00, 0.14); Cl (11.37, 0.82, -0.04); Ag (10.46, -0.16, 2.23); Cl (14.07, 1.12, 4.80); Ag (11.75, 1.54, 4.38); Ag (13.94, 1.89, -0.04); Cl (15.15, -0.15, 0.39); Ag (14.48, 0.38, 2.61)

---

**Rocket cut from potassium bromide, K20Br20, heated, 1.5 ps at each temperature**

temperature (K): 300, 700, 1100, 1600, 2200
bonds left from before heating: 99%, 97%, 75%, 71%, 49%
pieces: 1, 1, 1, 1, 1
outcome: holds its shape, holds its shape, rearranges, rearranges, loses its order